One bond to hydrogen stretched or pressed, calculated positions (Å) and forces (eV/Å, ±0.009). Atoms in the order of the SMILES, hydrogens last

molecule,bond,relaxed length (Å),length (Å),"force on H, away from its neighbour (eV/Å)",energy above the relaxed shape (eV)
COC/C=C/[C@H](O)c1ccc(C#N)cc1,C6–H23,1.098,1.317,-3.628,0.495
C=C/C=C(\CN)C(=O)COC,C1–H12,1.080,0.994,3.913,0.155
C=C[C@H](N/C=C/c1ccc(Cl)cc1)S(C)(=O)=O,C9–H26,1.080,1.296,-4.232,0.558
C#C/C=C\[C@H]1C[C@H]1C(C)C,C6–H16,1.082,1.406,-4.651,1.021
C=CCC(=O)OCO,C2–H11,1.082,0.953,6.612,0.376
CC#CCN(C)/C=C\CCl,C6–H17,1.087,1.196,-2.681,0.162
CC(=O)O[C@H]1C=C([C@H]2CO2)C1,C11–H20,1.088,1.415,-4.501,1.001

COC/C=C/[C@H](O)c1ccc(C#N)cc1:

atom x y z Fx Fy Fz
C1 4.162 -2.030 -0.646 0.005 -0.001 0.022
O2 2.854 -1.522 -0.774 0.010 0.024 -0.004
C3 1.900 -2.550 -0.754 -0.008 -0.018 -0.003
C4 0.524 -1.988 -0.879 0.084 -0.026 0.008
C5 0.243 -0.691 -0.992 -0.230 -0.230 -0.017
C6 -1.159 -0.177 -1.127 -2.009 -2.163 0.017
O7 -1.348 0.455 -2.387 -0.017 -0.214 0.328
C8 -1.485 0.826 -0.046 -0.145 -0.172 -0.033
C9 -1.835 2.139 -0.350 0.009 -0.012 -0.042
C10 -2.122 3.040 0.668 0.002 0.018 0.001
C11 -2.062 2.631 1.998 -0.011 0.037 0.007
C12 -2.352 3.563 3.049 0.013 -0.041 -0.039
N13 -2.582 4.315 3.899 -0.013 0.026 0.031
C14 -1.715 1.314 2.310 0.022 -0.032 -0.004
C15 -1.429 0.424 1.290 0.027 0.000 0.012
H16 4.408 -2.703 -1.472 0.001 -0.001 -0.005
H17 4.840 -1.182 -0.659 -0.001 -0.002 -0.008
H18 4.283 -2.572 0.297 -0.001 0.003 -0.009
H19 2.084 -3.258 -1.575 -0.007 0.006 0.006
H20 1.979 -3.125 0.179 -0.004 0.002 0.005
H21 -0.281 -2.716 -0.866 -0.014 0.019 -0.005
H22 1.038 0.044 -1.006 -0.028 0.028 -0.002
H23 -1.994 -1.188 -1.008 2.330 2.768 -0.276
H24 -0.991 -0.134 -3.055 0.005 -0.012 0.004
H25 -1.881 2.448 -1.382 -0.007 0.003 0.015
H26 -2.392 4.060 0.436 0.004 -0.008 -0.004
H27 -1.670 1.002 3.343 -0.001 0.002 -0.001
H28 -1.150 -0.594 1.528 -0.016 -0.003 -0.004

C=C/C=C(\CN)C(=O)COC:

atom x y z Fx Fy Fz
C1 2.307 2.734 0.208 -3.448 -1.338 0.642
C2 1.862 1.644 -0.432 -0.082 -0.018 0.021
C3 0.537 1.107 -0.192 -0.003 -0.031 -0.018
C4 -0.017 0.031 -0.790 -0.005 0.003 -0.008
C5 0.647 -0.822 -1.835 0.010 0.006 -0.009
N6 0.738 -2.208 -1.365 0.014 -0.010 -0.007
C7 -1.407 -0.362 -0.468 0.030 0.000 0.011
O8 -1.995 -1.175 -1.164 -0.019 -0.010 -0.008
C9 -2.145 0.246 0.726 -0.003 -0.008 0.000
O10 -1.400 0.291 1.918 -0.010 0.019 -0.007
C11 -1.063 -1.006 2.373 -0.010 -0.018 0.012
H12 3.219 3.095 0.045 3.589 1.418 -0.648
H13 1.685 3.252 0.925 -0.056 -0.042 -0.003
H14 2.509 1.147 -1.141 0.005 0.004 -0.001
H15 -0.043 1.634 0.555 -0.005 0.007 0.008
H16 1.656 -0.463 -2.021 -0.012 0.000 0.000
H17 0.084 -0.724 -2.769 0.004 0.003 0.005
H18 -0.183 -2.624 -1.411 -0.009 -0.004 -0.003
H19 1.328 -2.739 -1.992 -0.009 0.009 0.015
H20 -2.422 1.273 0.487 0.000 0.013 0.002
H21 -3.058 -0.344 0.848 0.004 0.001 0.000
H22 -1.964 -1.608 2.524 0.007 -0.001 -0.003
H23 -0.546 -0.886 3.319 0.002 0.005 0.010
H24 -0.405 -1.520 1.667 0.004 -0.005 -0.012

C=C[C@H](N/C=C/c1ccc(Cl)cc1)S(C)(=O)=O:

atom x y z Fx Fy Fz
C1 0.876 2.865 -1.920 0.003 0.014 -0.001
C2 1.733 1.881 -2.182 0.034 0.023 -0.001
C3 1.331 0.480 -2.533 -0.025 -0.030 0.009
N4 -0.010 0.106 -2.179 -0.022 -0.012 0.012
C5 -0.408 0.136 -0.842 0.008 -0.014 -0.023
C6 -1.217 -0.770 -0.271 0.014 0.017 -0.010
C7 -1.710 -0.679 1.103 -0.021 0.039 0.061
C8 -2.158 -1.838 1.746 -0.062 -0.215 0.067
C9 -2.605 -1.811 3.061 -1.186 -3.180 1.657
C10 -2.610 -0.606 3.749 -0.099 -0.212 0.201
Cl11 -3.166 -0.558 5.388 0.006 0.026 -0.008
C12 -2.186 0.565 3.134 0.022 0.010 -0.071
C13 -1.748 0.524 1.818 -0.001 -0.002 -0.005
S14 2.575 -0.729 -1.967 0.039 -0.003 -0.053
C15 2.659 -0.578 -0.210 -0.009 -0.004 0.031
O16 3.838 -0.312 -2.511 -0.041 -0.017 0.019
O17 2.040 -2.024 -2.284 0.008 0.023 0.011
H18 -0.192 2.701 -1.919 -0.001 -0.004 0.002
H19 1.235 3.864 -1.722 -0.003 -0.011 0.005
H20 2.799 2.070 -2.214 -0.022 -0.003 -0.001
H21 1.446 0.343 -3.613 0.006 -0.002 -0.009
H22 -0.294 -0.741 -2.651 0.010 0.018 0.009
H23 -0.037 0.984 -0.284 0.000 0.008 0.004
H24 -1.511 -1.645 -0.840 -0.004 -0.016 -0.007
H25 -2.148 -2.778 1.211 0.004 0.011 -0.005
H26 -3.014 -2.892 3.647 1.331 3.542 -1.895
H27 -2.216 1.498 3.678 -0.004 -0.020 0.005
H28 -1.457 1.448 1.337 0.002 0.005 0.003
H29 1.722 -0.911 0.228 0.012 0.010 -0.010
H30 3.478 -1.229 0.089 0.003 -0.006 0.000
H31 2.885 0.452 0.051 -0.001 0.004 0.000

C#C/C=C\[C@H]1C[C@H]1C(C)C:

atom x y z Fx Fy Fz
C1 2.900 -0.692 -3.294 -0.002 -0.008 -0.038
C2 2.817 -0.558 -2.096 0.002 0.008 0.010
C3 2.740 -0.386 -0.684 -0.027 -0.003 0.000
C4 1.621 -0.589 0.032 0.073 0.072 -0.019
C5 0.338 -1.025 -0.526 0.064 -0.071 0.204
C6 -0.616 -1.827 0.337 1.192 -0.468 3.724
C7 -0.968 -0.426 -0.040 0.046 -0.050 0.272
C8 -1.010 0.673 0.993 0.041 0.077 0.017
C9 -0.685 2.019 0.355 -0.010 0.007 0.026
C10 -2.374 0.700 1.672 -0.031 -0.022 -0.027
H11 2.970 -0.811 -4.347 0.002 0.001 0.018
H12 3.645 -0.069 -0.183 -0.002 -0.011 0.003
H13 1.675 -0.424 1.101 -0.023 -0.017 0.001
H14 0.370 -1.285 -1.575 0.016 -0.052 -0.011
H15 -1.139 -2.649 -0.127 0.046 -0.117 0.258
H16 -0.218 -2.049 1.667 -1.341 0.709 -4.397
H17 -1.716 -0.319 -0.817 -0.052 -0.034 0.014
H18 -0.256 0.460 1.757 -0.020 -0.019 -0.030
H19 -0.719 2.822 1.093 0.001 -0.019 -0.013
H20 -1.413 2.250 -0.424 -0.008 0.016 -0.014
H21 0.304 2.009 -0.099 0.007 0.000 -0.009
H22 -3.156 0.918 0.941 0.004 0.000 0.005
H23 -2.604 -0.260 2.132 0.012 -0.004 -0.001
H24 -2.414 1.469 2.442 0.010 0.009 0.005

C=CCC(=O)OCO:

atom x y z Fx Fy Fz
C1 2.020 -2.338 0.661 0.064 0.080 0.125
C2 0.839 -1.904 0.230 2.861 2.910 4.890
C3 0.120 -0.744 0.840 0.067 0.057 0.087
C4 -0.303 0.281 -0.179 0.008 -0.021 0.009
O5 -0.363 0.096 -1.372 0.006 -0.012 0.023
O6 -0.649 1.439 0.403 -0.002 -0.010 -0.014
C7 -1.085 2.448 -0.527 -0.026 0.008 -0.016
O8 -2.278 2.120 -1.138 0.006 0.020 0.030
H9 2.531 -1.854 1.484 0.017 -0.025 -0.008
H10 2.507 -3.186 0.204 -0.006 -0.008 -0.014
H11 0.408 -2.334 -0.503 -2.987 -2.989 -5.086
H12 0.722 -0.255 1.605 -0.028 0.003 -0.006
H13 -0.801 -1.072 1.332 0.005 0.000 -0.006
H14 -0.282 2.601 -1.246 0.006 -0.004 0.002
H15 -1.248 3.328 0.082 0.004 0.007 0.006
H16 -2.078 1.428 -1.776 0.005 -0.018 -0.022

CC#CCN(C)/C=C\CCl:

atom x y z Fx Fy Fz
C1 -2.186 -2.760 -0.088 -0.012 0.006 -0.021
C2 -1.687 -1.388 -0.127 -0.010 -0.019 0.009
C3 -1.280 -0.253 -0.166 0.002 0.008 0.000
C4 -0.749 1.119 -0.185 -0.049 0.015 0.023
N5 0.331 1.342 0.755 0.067 0.034 0.127
C6 -0.076 1.320 2.147 1.845 0.715 1.316
C7 1.619 0.943 0.481 0.048 -0.003 -0.012
C8 2.190 0.406 -0.616 -0.005 -0.002 -0.015
C9 1.566 -0.054 -1.878 0.013 -0.010 0.000
Cl10 1.435 1.272 -3.123 -0.011 -0.001 0.007
H11 -3.267 -2.774 0.043 0.017 0.002 0.002
H12 -1.948 -3.282 -1.013 -0.001 0.000 0.004
H13 -1.735 -3.308 0.736 0.002 -0.003 0.009
H14 -1.552 1.813 0.072 0.011 -0.010 -0.011
H15 -0.409 1.384 -1.184 0.013 0.008 -0.003
H16 -0.395 0.324 2.469 0.088 0.013 0.052
H17 0.838 1.674 2.833 -2.062 -0.788 -1.522
H18 -0.906 2.011 2.289 0.061 0.041 0.047
H19 2.285 1.163 1.307 -0.015 -0.003 -0.007
H20 3.268 0.330 -0.572 -0.003 -0.004 0.001
H21 2.179 -0.810 -2.356 0.001 -0.001 -0.002
H22 0.561 -0.441 -1.759 -0.002 0.002 -0.002

CC(=O)O[C@H]1C=C([C@H]2CO2)C1:

atom x y z Fx Fy Fz
C1 -3.133 1.980 1.130 -0.002 0.016 0.004
C2 -1.754 1.456 1.392 0.027 0.067 0.042
O3 -0.901 2.014 2.033 -0.037 -0.022 -0.016
O4 -1.572 0.256 0.808 0.038 -0.033 -0.044
C5 -0.283 -0.326 1.031 0.093 0.023 0.197
C6 -0.089 -1.613 0.278 0.017 0.153 0.026
C7 0.958 -1.138 -0.415 0.272 0.140 0.107
C8 1.895 -1.727 -1.373 0.037 0.006 0.000
C9 2.552 -0.890 -2.383 0.020 0.029 0.008
O10 3.265 -1.318 -1.227 -0.032 -0.013 -0.026
C11 0.883 0.255 0.181 2.940 0.917 1.950
H12 -3.869 1.290 1.538 -0.007 -0.008 0.000
H13 -3.304 2.050 0.058 0.002 -0.006 -0.005
H14 -3.241 2.955 1.591 0.001 -0.001 -0.002
H15 -0.085 -0.352 2.101 0.006 -0.003 -0.003
H16 -0.590 -2.567 0.327 -0.032 -0.009 -0.025
H17 1.769 -2.782 -1.586 -0.009 0.001 0.005
H18 2.326 0.169 -2.413 0.005 -0.021 0.007
H19 2.871 -1.342 -3.313 -0.007 -0.002 -0.001
H20 2.013 0.696 0.910 -3.583 -1.373 -2.354
H21 0.553 1.036 -0.502 0.252 0.138 0.130